Geometry (calculated, isolated molecules, Å, at the energy minimum):

C[S@](=O)C[C@H](O)[C@@H](O)c1ccc(F)cc1, C10H13FO3S:

Rotational constants (GHz): 0.861, 0.278, 0.233

28
C[S@](=O)C[C@H](O)[C@@H](O)c1ccc(F)cc1
C 2.608 0.936 -2.902
S 1.701 -0.529 -2.415
O 0.958 -0.995 -3.623
C 0.486 0.302 -1.372
C -0.679 -0.650 -1.130
O -1.455 -0.805 -2.301
C -1.645 -0.130 -0.065
O -2.747 -1.010 0.011
C -0.995 -0.041 1.287
C -0.771 -1.197 2.035
C -0.126 -1.134 3.263
C 0.292 0.101 3.728
F 0.917 0.168 4.915
C 0.079 1.268 3.020
C -0.574 1.185 1.794
H 1.929 1.607 -3.425
H 3.025 1.407 -2.014
H 3.407 0.614 -3.564
H 0.132 1.197 -1.887
H 0.990 0.568 -0.441
H -0.299 -1.622 -0.789
H -0.847 -1.030 -3.023
H -1.975 0.869 -0.377
H -2.982 -1.218 -0.900
H -1.125 -2.146 1.657
H 0.052 -2.018 3.857
H 0.406 2.212 3.430
H -0.765 2.091 1.233

C[S@](=O)C[C@@H](O)[C@H](O)c1ccc(F)cc1, C10H13FO3S:

Rotational constants (GHz): 0.895, 0.311, 0.254

28
C[S@](=O)C[C@@H](O)[C@H](O)c1ccc(F)cc1
C 2.325 -0.791 -2.900
S 0.843 0.045 -2.342
O 0.788 1.351 -3.067
C 1.435 0.433 -0.680
C 0.591 1.531 -0.038
O 0.769 2.773 -0.691
C -0.908 1.211 0.059
O -1.553 2.328 0.634
C -1.162 -0.001 0.911
C -1.456 -1.231 0.329
C -1.630 -2.370 1.110
C -1.514 -2.248 2.481
F -1.684 -3.339 3.246
C -1.236 -1.039 3.096
C -1.060 0.086 2.299
H 3.162 -0.099 -2.830
H 2.158 -1.080 -3.934
H 2.488 -1.674 -2.285
H 1.395 -0.488 -0.097
H 2.465 0.782 -0.765
H 0.951 1.670 0.984
H 0.737 2.600 -1.647
H -1.298 1.029 -0.951
H -1.145 3.100 0.223
H -1.558 -1.303 -0.747
H -1.866 -3.329 0.674
H -1.169 -0.990 4.172
H -0.866 1.046 2.756

COC[P@](C)[C@]1(NCc2ccc(N)c(C)c2)C[C@@H](SC)[C@@H](Cl)CS1, C17H28ClN2OPS2:

Rotational constants (GHz): 0.268, 0.097, 0.088

52
COC[P@](C)[C@]1(NCc2ccc(N)c(C)c2)C[C@@H](SC)[C@@H](Cl)CS1
C 3.173 2.963 0.795
O 1.868 3.106 0.280
C 0.902 2.523 1.132
P -0.716 2.544 0.244
C -1.788 2.047 1.649
C -0.591 0.914 -0.688
N -0.524 -0.206 0.220
C -0.343 -1.547 -0.364
C -0.705 -2.574 0.667
C -1.943 -3.207 0.651
C -2.288 -4.113 1.646
C -1.401 -4.401 2.682
N -1.777 -5.263 3.717
C -0.149 -3.768 2.719
C 0.809 -4.063 3.835
C 0.173 -2.868 1.710
C 0.629 0.892 -1.610
C 0.687 2.028 -2.626
S 2.322 1.937 -3.397
C 2.215 3.303 -4.562
C -0.479 2.003 -3.611
Cl -0.452 0.549 -4.654
C -1.817 2.121 -2.897
S -2.142 0.806 -1.703
H 3.272 3.466 1.761
H 3.853 3.414 0.078
H 3.430 1.907 0.921
H 0.802 3.097 2.063
H 1.174 1.491 1.391
H -1.981 2.932 2.254
H -1.339 1.280 2.281
H -2.743 1.694 1.260
H -1.347 -0.228 0.808
H -0.954 -1.686 -1.262
H 0.703 -1.663 -0.651
H -2.644 -2.996 -0.147
H -3.253 -4.604 1.622
H -2.527 -5.888 3.475
H -1.015 -5.760 4.148
H 1.701 -3.446 3.751
H 1.131 -5.108 3.824
H 0.351 -3.873 4.807
H 1.138 -2.374 1.738
H 0.641 -0.052 -2.156
H 1.525 0.934 -0.987
H 0.631 2.988 -2.105
H 1.895 4.215 -4.060
H 3.217 3.454 -4.956
H 1.547 3.071 -5.390
H -0.391 2.843 -4.298
H -1.848 3.086 -2.387
H -2.631 2.079 -3.619

COC[P@](C)[C@@]1(NCc2ccc(N)c(C)c2)C[C@H](SC)[C@H](Cl)CS1, C17H28ClN2OPS2:

Rotational constants (GHz): 0.194, 0.125, 0.085

52
COC[P@](C)[C@@]1(NCc2ccc(N)c(C)c2)C[C@H](SC)[C@H](Cl)CS1
C -3.119 5.672 1.044
O -2.182 4.693 1.435
C -2.217 3.575 0.570
P -0.876 2.438 1.145
C 0.546 3.201 0.269
C -1.163 0.909 0.055
N 0.056 0.121 -0.102
C 0.785 -0.242 1.122
C 2.143 -0.767 0.752
C 3.300 -0.171 1.239
C 4.553 -0.654 0.882
C 4.674 -1.741 0.020
N 5.935 -2.181 -0.395
C 3.515 -2.352 -0.489
C 3.633 -3.514 -1.431
C 2.274 -1.857 -0.112
C -2.269 0.077 0.715
C -2.738 -1.172 -0.053
S -1.483 -2.494 -0.042
C -2.526 -3.912 0.360
C -3.219 -0.788 -1.450
Cl -3.913 -2.205 -2.310
C -2.130 -0.175 -2.300
S -1.674 1.433 -1.610
H -3.033 6.499 1.742
H -4.138 5.274 1.076
H -2.915 6.029 0.030
H -3.188 3.067 0.624
H -2.066 3.893 -0.468
H 0.645 4.220 0.643
H 1.464 2.665 0.505
H 0.411 3.227 -0.813
H 0.683 0.612 -0.729
H 0.209 -1.008 1.643
H 0.906 0.603 1.810
H 3.227 0.678 1.907
H 5.447 -0.178 1.267
H 6.682 -1.920 0.227
H 5.982 -3.159 -0.629
H 2.651 -3.838 -1.766
H 4.226 -3.251 -2.309
H 4.118 -4.371 -0.955
H 1.379 -2.322 -0.507
H -1.933 -0.234 1.705
H -3.135 0.729 0.861
H -3.588 -1.582 0.495
H -3.050 -3.750 1.300
H -3.233 -4.123 -0.436
H -1.851 -4.758 0.478
H -4.045 -0.083 -1.356
H -2.493 0.025 -3.306
H -1.264 -0.834 -2.350